Acidities of CC(=O)c1nccc2nc[nH]c12, computed (isolated molecules, 298.15 K, ±2 kJ/mol):

{"ion_formed": "CC(=O)c1nccc2nc[n-]c12", "atom": "N", "deprotonation_enthalpy_kj_per_mol": 1417.0}
{"ion_formed": "[CH2-]C(=O)c1nccc2nc[nH]c12", "atom": "C", "deprotonation_enthalpy_kj_per_mol": 1474.0}